Computed isomers (isolated molecules, 298.15 K):

C11H14N2O3 (±1.1 kJ/mol)

isomer	ΔH relative to the lowest isomer listed (kJ/mol)
C/N=C(\CCO)Cc1ccc([N+](=O)[O-])cc1	10.4
C/N=C(/CCO)Cc1ccc([N+](=O)[O-])cc1	0.0

C13H13N3O (±3 kJ/mol)

isomer	ΔH relative to the lowest isomer listed (kJ/mol)
Nc1ccc(C[C@H](N=O)c2ccncc2)cc1	177.3
Nc1ccc(C/C(=N\O)c2ccncc2)cc1	103.3
CC#CCNC(=O)[C@H](N)c1ccc(C#N)cc1	101.4
C#CC[C@H](N)C(=O)NCc1ccc(C#N)cc1	98.0
CO/C(CCC#N)=N/Cc1ccc(C#N)cc1	59.5
C=C[C@H](N/C=C/c1ccc(C#N)cc1)C(N)=O	33.7
C=C[C@H](N/C=C\C(N)=O)c1ccc(C#N)cc1	16.4
CC(=O)C[C@](N)(C#N)Cc1ccc(C#N)cc1	0.0

C12H13NO2 (±3 kJ/mol)

isomer	ΔH relative to the lowest isomer listed (kJ/mol)
O=Cc1cccc(NC(=O)CC2CC2)c1	55.2
C=CCC(=O)Nc1cccc(C(C)=O)c1	6.4
C=Cc1cccc(NC(=O)CC(C)=O)c1	0.0

C11H9NO3 (±1 kJ/mol)

isomer	ΔH relative to the lowest isomer listed (kJ/mol)
C=C/C=C(/C(=O)O)C(=O)c1ccncc1	5.2
C=C/C=C(\C(=O)O)C(=O)c1ccncc1	0.0

C2H5BO5 (±1.5 kJ/mol)

isomer	ΔH relative to the lowest isomer listed (kJ/mol)
OB(O)[C@H]1COOO1	658.7
OB(O)[C@H]1OCOO1	467.5
O=C(CB(O)O)OO	340.8
O=C(O)OCB(O)O	93.0
O=C(O)COB(O)O	0.0

C11H12N2O2 (±1 kJ/mol)

isomer	ΔH relative to the lowest isomer listed (kJ/mol)
Nc1ccc([C@H]2NC(=O)[C@H]2[C@@H]2CO2)cc1	6.1
Nc1ccc([C@H]2NC(=O)[C@@H]2[C@H]2CO2)cc1	5.2
Nc1ccc([C@H]2NC(=O)[C@H]2[C@H]2CO2)cc1	2.9
Nc1ccc([C@H]2NC(=O)[C@@H]2[C@@H]2CO2)cc1	0.0

C11H19BrN2O2 (±1.1 kJ/mol)

isomer	ΔH relative to the lowest isomer listed (kJ/mol)
NC[C@]12CC[C@H](Br)C[C@H]1O[C@H](C(N)=O)CC2	10.9
NC[C@]12CC[C@H](Br)C[C@@H]1O[C@@H](C(N)=O)CC2	10.1
NC[C@]12CC[C@H](Br)C[C@@H]1O[C@H](C(N)=O)CC2	4.2
NC[C@]12CC[C@H](Br)C[C@H]1O[C@@H](C(N)=O)CC2	0.0

C8H13NO3 (±0.9 kJ/mol)

isomer	ΔH relative to the lowest isomer listed (kJ/mol)
COC(=O)[C@H]1C[C@H](N)CCC1=O	4.2
COC(=O)[C@H]1C[C@@H](N)CCC1=O	0.0